Calculated bond dissociation enthalpies (gas phase, 298.15 K, ±0.6 kcal/mol)

**CCC1CCC(=O)C(Cc2ccccc2)C1**

{"bond": "C-C", "radicals_formed": "CCC1C[CH]C(=O)CC1 + benzyl radical ([CH2]c1ccccc1)", "bond_dissociation_enthalpy_kcal_per_mol": 69.7}
{"bond": "C-H", "radicals_formed": "CCC1CCC(=O)[C](Cc2ccccc2)C1 + hydrogen atom ([H])", "bond_dissociation_enthalpy_kcal_per_mol": 87.4}
{"bond": "C-C", "radicals_formed": "ethyl radical ([CH2]C) + O=C1CC[CH]CC1Cc1ccccc1", "bond_dissociation_enthalpy_kcal_per_mol": 88.2}
{"bond": "C-C", "radicals_formed": "methyl radical ([CH3]) + [CH2]C1CCC(=O)C(Cc2ccccc2)C1", "bond_dissociation_enthalpy_kcal_per_mol": 89.5}
{"bond": "C-H", "radicals_formed": "CCC1CCC(=O)C([CH]c2ccccc2)C1 + hydrogen atom ([H])", "bond_dissociation_enthalpy_kcal_per_mol": 90.2}
{"bond": "C-H", "radicals_formed": "CCC1C[CH]C(=O)C(Cc2ccccc2)C1 + hydrogen atom ([H])", "bond_dissociation_enthalpy_kcal_per_mol": 91.8}
{"bond": "C-H", "radicals_formed": "CC[C]1CCC(=O)C(Cc2ccccc2)C1 + hydrogen atom ([H])", "bond_dissociation_enthalpy_kcal_per_mol": 97.7}
{"bond": "C-H", "radicals_formed": "C[CH]C1CCC(=O)C(Cc2ccccc2)C1 + hydrogen atom ([H])", "bond_dissociation_enthalpy_kcal_per_mol": 98.5}
{"bond": "C-H", "radicals_formed": "CCC1[CH]CC(=O)C(Cc2ccccc2)C1 + hydrogen atom ([H])", "bond_dissociation_enthalpy_kcal_per_mol": 98.8}
{"bond": "C-H", "radicals_formed": "CCC1[CH]C(Cc2ccccc2)C(=O)CC1 + hydrogen atom ([H])", "bond_dissociation_enthalpy_kcal_per_mol": 100.1}
{"bond": "C-H", "radicals_formed": "[CH2]CC1CCC(=O)C(Cc2ccccc2)C1 + hydrogen atom ([H])", "bond_dissociation_enthalpy_kcal_per_mol": 101.4}
{"bond": "C-C", "radicals_formed": "[CH2]C1CC(CC)CCC1=O + phenyl radical ([c]1ccccc1)", "bond_dissociation_enthalpy_kcal_per_mol": 103.8}
{"bond": "C-H", "radicals_formed": "CCC1CCC(=O)C(Cc2[c]cccc2)C1 + hydrogen atom ([H])", "bond_dissociation_enthalpy_kcal_per_mol": 112.4}
{"bond": "C-H", "radicals_formed": "CCC1CCC(=O)C(Cc2c[c]ccc2)C1 + hydrogen atom ([H])", "bond_dissociation_enthalpy_kcal_per_mol": 112.5}
{"bond": "C-H", "radicals_formed": "CCC1CCC(=O)C(Cc2cc[c]cc2)C1 + hydrogen atom ([H])", "bond_dissociation_enthalpy_kcal_per_mol": 113.0}

**CCC1CCC(=O)C(N(C)C)C1**

{"bond": "C-N", "radicals_formed": "CCC1C[CH]C(=O)CC1 + C[N]C", "bond_dissociation_enthalpy_kcal_per_mol": 69.9}
{"bond": "C-N", "radicals_formed": "CCC1CCC(=O)C([N]C)C1 + methyl radical ([CH3])", "bond_dissociation_enthalpy_kcal_per_mol": 77.4}
{"bond": "C-H", "radicals_formed": "CCC1CCC(=O)[C](N(C)C)C1 + hydrogen atom ([H])", "bond_dissociation_enthalpy_kcal_per_mol": 79.5}
{"bond": "C-C", "radicals_formed": "ethyl radical ([CH2]C) + CN(C)C1C[CH]CCC1=O", "bond_dissociation_enthalpy_kcal_per_mol": 88.5}
{"bond": "C-C", "radicals_formed": "methyl radical ([CH3]) + [CH2]C1CCC(=O)C(N(C)C)C1", "bond_dissociation_enthalpy_kcal_per_mol": 89.7}
{"bond": "C-H", "radicals_formed": "CCC1C[CH]C(=O)C(N(C)C)C1 + hydrogen atom ([H])", "bond_dissociation_enthalpy_kcal_per_mol": 92.6}
{"bond": "C-H", "radicals_formed": "[CH2]N(C)C1CC(CC)CCC1=O + hydrogen atom ([H])", "bond_dissociation_enthalpy_kcal_per_mol": 93.0}
{"bond": "C-H", "radicals_formed": "CCC1[CH]C(N(C)C)C(=O)CC1 + hydrogen atom ([H])", "bond_dissociation_enthalpy_kcal_per_mol": 97.6}
{"bond": "C-H", "radicals_formed": "CC[C]1CCC(=O)C(N(C)C)C1 + hydrogen atom ([H])", "bond_dissociation_enthalpy_kcal_per_mol": 98.2}
{"bond": "C-H", "radicals_formed": "C[CH]C1CCC(=O)C(N(C)C)C1 + hydrogen atom ([H])", "bond_dissociation_enthalpy_kcal_per_mol": 98.7}
{"bond": "C-H", "radicals_formed": "CCC1[CH]CC(=O)C(N(C)C)C1 + hydrogen atom ([H])", "bond_dissociation_enthalpy_kcal_per_mol": 98.8}
{"bond": "C-H", "radicals_formed": "[CH2]CC1CCC(=O)C(N(C)C)C1 + hydrogen atom ([H])", "bond_dissociation_enthalpy_kcal_per_mol": 101.1}

**CCC1CCC(=O)C(NC(C)=O)C1**

{"bond": "C-H", "radicals_formed": "CCC1CCC(=O)[C](NC(C)=O)C1 + hydrogen atom ([H])", "bond_dissociation_enthalpy_kcal_per_mol": 81.1}
{"bond": "C-C", "radicals_formed": "ethyl radical ([CH2]C) + CC(=O)NC1C[CH]CCC1=O", "bond_dissociation_enthalpy_kcal_per_mol": 88.3}
{"bond": "C-C", "radicals_formed": "CCC1CCC(=O)C(N[C]=O)C1 + methyl radical ([CH3])", "bond_dissociation_enthalpy_kcal_per_mol": 89.0}
{"bond": "C-C", "radicals_formed": "methyl radical ([CH3]) + [CH2]C1CCC(=O)C(NC(C)=O)C1", "bond_dissociation_enthalpy_kcal_per_mol": 89.6}
{"bond": "C-N", "radicals_formed": "CCC1C[CH]C(=O)CC1 + CC([NH])=O", "bond_dissociation_enthalpy_kcal_per_mol": 90.6}
{"bond": "C-H", "radicals_formed": "CCC1C[CH]C(=O)C(NC(C)=O)C1 + hydrogen atom ([H])", "bond_dissociation_enthalpy_kcal_per_mol": 93.0}
{"bond": "C-H", "radicals_formed": "CC[C]1CCC(=O)C(NC(C)=O)C1 + hydrogen atom ([H])", "bond_dissociation_enthalpy_kcal_per_mol": 98.0}
{"bond": "C-H", "radicals_formed": "[CH2]C(=O)NC1CC(CC)CCC1=O + hydrogen atom ([H])", "bond_dissociation_enthalpy_kcal_per_mol": 98.3}
{"bond": "C-N", "radicals_formed": "CCC1CCC(=O)C([NH])C1 + acetyl radical (C[C]=O)", "bond_dissociation_enthalpy_kcal_per_mol": 98.7}
{"bond": "C-H", "radicals_formed": "C[CH]C1CCC(=O)C(NC(C)=O)C1 + hydrogen atom ([H])", "bond_dissociation_enthalpy_kcal_per_mol": 99.0}
{"bond": "C-H", "radicals_formed": "CCC1[CH]CC(=O)C(NC(C)=O)C1 + hydrogen atom ([H])", "bond_dissociation_enthalpy_kcal_per_mol": 99.1}
{"bond": "C-H", "radicals_formed": "CCC1[CH]C(NC(C)=O)C(=O)CC1 + hydrogen atom ([H])", "bond_dissociation_enthalpy_kcal_per_mol": 100.2}
{"bond": "C-H", "radicals_formed": "[CH2]CC1CCC(=O)C(NC(C)=O)C1 + hydrogen atom ([H])", "bond_dissociation_enthalpy_kcal_per_mol": 101.3}
{"bond": "N-H", "radicals_formed": "CCC1CCC(=O)C([N]C(C)=O)C1 + hydrogen atom ([H])", "bond_dissociation_enthalpy_kcal_per_mol": 109.4}

**CCC1CCC(=O)C(O)C1**

{"bond": "C-H", "radicals_formed": "CCC1CCC(=O)[C](O)C1 + hydrogen atom ([H])", "bond_dissociation_enthalpy_kcal_per_mol": 78.1}
{"bond": "C-C", "radicals_formed": "ethyl radical ([CH2]C) + O=C1CC[CH]CC1O", "bond_dissociation_enthalpy_kcal_per_mol": 87.9}
{"bond": "C-O", "radicals_formed": "CCC1C[CH]C(=O)CC1 + hydroxyl radical ([OH])", "bond_dissociation_enthalpy_kcal_per_mol": 89.7}
{"bond": "C-C", "radicals_formed": "methyl radical ([CH3]) + [CH2]C1CCC(=O)C(O)C1", "bond_dissociation_enthalpy_kcal_per_mol": 89.8}
{"bond": "C-H", "radicals_formed": "CCC1C[CH]C(=O)C(O)C1 + hydrogen atom ([H])", "bond_dissociation_enthalpy_kcal_per_mol": 92.3}
{"bond": "C-H", "radicals_formed": "CC[C]1CCC(=O)C(O)C1 + hydrogen atom ([H])", "bond_dissociation_enthalpy_kcal_per_mol": 97.5}
{"bond": "C-H", "radicals_formed": "C[CH]C1CCC(=O)C(O)C1 + hydrogen atom ([H])", "bond_dissociation_enthalpy_kcal_per_mol": 98.8}
{"bond": "C-H", "radicals_formed": "CCC1[CH]CC(=O)C(O)C1 + hydrogen atom ([H])", "bond_dissociation_enthalpy_kcal_per_mol": 99.1}
{"bond": "C-H", "radicals_formed": "CCC1[CH]C(O)C(=O)CC1 + hydrogen atom ([H])", "bond_dissociation_enthalpy_kcal_per_mol": 99.6}
{"bond": "C-H", "radicals_formed": "[CH2]CC1CCC(=O)C(O)C1 + hydrogen atom ([H])", "bond_dissociation_enthalpy_kcal_per_mol": 101.3}
{"bond": "O-H", "radicals_formed": "CCC1CCC(=O)C([O])C1 + hydrogen atom ([H])", "bond_dissociation_enthalpy_kcal_per_mol": 107.8}